Reaction enthalpies from bond strengths, calculated (isolated molecules, 298.15 K, bond dissociation enthalpies in kcal/mol, ±0.5 kcal/mol)

CC(C)(C)C=C=CBr + methane (C) -> neopentane (CC(C)(C)C) + C=C=CBr: ΔH 5.1 kcal/mol
  broken: C-C in CC(C)(C)C=C=CBr 77.2, C-H in methane (C) 104.7
  formed: C-C in neopentane (CC(C)(C)C) 87.6, C-H in C=C=CBr 89.2

CC=C=CC(=O)O + ammonia (N) -> methylamine (CN) + C=C=CC(=O)O: ΔH 13.0 kcal/mol
  broken: C-C in CC=C=CC(=O)O 79.6, N-H in ammonia (N) 107.2
  formed: C-N in methylamine (CN) 84.2, C-H in C=C=CC(=O)O 89.6